Computed enthalpies of isomers of C13H12O2 (gas phase, 298.15 K, from a machine-learned potential, ±0.011 eV)

isomer,ΔH relative to the lowest isomer listed (eV)
C#Cc1cccc(/C=C\CC(=O)OC)c1,0.055
C#Cc1cccc(/C=C/CC(=O)OC)c1,0.000